Calculated vibrations (gas phase, harmonic)

**CC(=O)C[C@H]1CCC=C[C@H]1c1ccncc1, C14H17NO**

Harmonic vibrations (cm^-1): 33, 60, 72, 90, 99, 120, 134, 179, 232, 252, 277, 324, 326, 392, 402, 428, 471, 491, 526, 565, 611, 632, 676, 712, 746, 767, 789, 826, 842, 849, 891, 901, 913, 964, 975, 980, 988, 996, 1007, 1010, 1031, 1074, 1080, 1092, 1107, 1110, 1134, 1168, 1186, 1214, 1226, 1237, 1243, 1264, 1272, 1307, 1320, 1331, 1367, 1377, 1381, 1391, 1396, 1415, 1427, 1447, 1455, 1474, 1485, 1486, 1501, 1528, 1605, 1643, 1705, 1770, 3015, 3018, 3028, 3037, 3040, 3059, 3062, 3063, 3077, 3111, 3150, 3162, 3165, 3170, 3172, 3184, 3198
Zero-point energy: 738.7 kJ/mol
Entropy at 298.15 K (vibrations below 60 cm^-1 counted as 60): 505.3 J/(mol K)
Rotational constants (GHz): 0.611, 0.532, 0.340

**C/N=C(/CCl)CC1CCC1, C8H14ClN**

Harmonic vibrations (cm^-1): 29, 53, 70, 89, 125, 160, 183, 276, 308, 317, 401, 423, 518, 601, 675, 741, 781, 798, 829, 889, 915, 926, 941, 969, 986, 1032, 1066, 1095, 1118, 1132, 1143, 1190, 1208, 1219, 1259, 1262, 1263, 1276, 1279, 1293, 1320, 1344, 1388, 1434, 1477, 1483, 1486, 1491, 1504, 1519, 1522, 1711, 3022, 3042, 3047, 3052, 3058, 3071, 3088, 3096, 3100, 3111, 3117, 3134, 3135, 3178
Zero-point energy: 548.9 kJ/mol
Entropy at 298.15 K (vibrations below 60 cm^-1 counted as 60): 445.7 J/(mol K)
Rotational constants (GHz): 1.308, 0.742, 0.536

**C/N=C(\CCl)CC1CCC1, C8H14ClN**

Harmonic vibrations (cm^-1): 34, 54, 68, 74, 111, 153, 197, 256, 297, 336, 362, 429, 538, 604, 654, 744, 770, 799, 824, 889, 912, 924, 938, 966, 989, 1043, 1064, 1104, 1126, 1129, 1155, 1161, 1204, 1224, 1245, 1258, 1259, 1268, 1280, 1288, 1306, 1358, 1420, 1434, 1466, 1484, 1485, 1490, 1503, 1518, 1530, 1719, 2999, 3020, 3033, 3048, 3050, 3067, 3080, 3089, 3101, 3110, 3123, 3132, 3135, 3167
Zero-point energy: 547.9 kJ/mol
Entropy at 298.15 K (vibrations below 60 cm^-1 counted as 60): 448.8 J/(mol K)
Rotational constants (GHz): 1.809, 0.587, 0.520

**CC(C)[C@H]1[C@H](N)[C@H](NN)OCN1C(=O)Nc1ccno1, C11H20N6O3**

Harmonic vibrations (cm^-1): 23, 34, 60, 73, 86, 91, 102, 108, 155, 174, 202, 207, 240, 261, 268, 277, 286, 296, 304, 310, 347, 371, 381, 405, 438, 452, 483, 507, 546, 588, 627, 633, 681, 691, 723, 782, 794, 800, 810, 850, 881, 895, 915, 916, 926, 929, 933, 951, 970, 977, 1002, 1028, 1042, 1049, 1069, 1073, 1113, 1135, 1148, 1164, 1171, 1199, 1208, 1222, 1226, 1248, 1260, 1285, 1315, 1327, 1339, 1352, 1358, 1366, 1377, 1387, 1402, 1411, 1418, 1428, 1434, 1439, 1491, 1504, 1513, 1518, 1520, 1536, 1546, 1583, 1659, 1670, 1678, 1751, 3029, 3031, 3054, 3056, 3066, 3073, 3089, 3101, 3105, 3111, 3119, 3144, 3251, 3323, 3456, 3496, 3518, 3570, 3586, 3657
Zero-point energy: 888.5 kJ/mol
Entropy at 298.15 K (vibrations below 60 cm^-1 counted as 60): 600.2 J/(mol K)
Rotational constants (GHz): 0.541, 0.223, 0.188

**CC(C)[C@H]1[C@H](N)[C@@H](NN)OCN1C(=O)Nc1ccno1, C11H20N6O3**

Harmonic vibrations (cm^-1): 21, 36, 41, 62, 69, 89, 99, 126, 132, 168, 192, 212, 227, 246, 251, 261, 276, 299, 306, 327, 342, 361, 366, 381, 402, 409, 456, 486, 538, 577, 590, 623, 628, 693, 752, 760, 799, 817, 845, 859, 879, 903, 912, 915, 929, 935, 942, 957, 980, 1001, 1006, 1020, 1047, 1076, 1100, 1107, 1124, 1136, 1144, 1161, 1179, 1201, 1221, 1225, 1237, 1251, 1264, 1275, 1286, 1300, 1333, 1334, 1358, 1368, 1376, 1398, 1404, 1407, 1415, 1419, 1430, 1442, 1492, 1501, 1512, 1512, 1518, 1527, 1535, 1585, 1658, 1662, 1670, 1743, 3030, 3032, 3038, 3042, 3047, 3064, 3081, 3095, 3103, 3109, 3118, 3121, 3249, 3324, 3459, 3476, 3479, 3563, 3597, 3657
Zero-point energy: 886.0 kJ/mol
Entropy at 298.15 K (vibrations below 60 cm^-1 counted as 60): 609.2 J/(mol K)
Rotational constants (GHz): 0.630, 0.181, 0.170

**CC(C)[C@H]1[C@@H](N)[C@@H](NN)OCN1C(=O)Nc1ccno1, C11H20N6O3**

Harmonic vibrations (cm^-1): 27, 49, 61, 70, 88, 100, 121, 131, 151, 162, 212, 220, 228, 255, 272, 295, 314, 323, 347, 352, 366, 371, 382, 401, 412, 437, 498, 540, 610, 628, 645, 686, 699, 753, 785, 794, 802, 804, 813, 863, 892, 903, 914, 915, 929, 939, 953, 968, 981, 991, 1024, 1028, 1042, 1048, 1060, 1084, 1130, 1135, 1150, 1184, 1192, 1208, 1218, 1229, 1237, 1265, 1270, 1286, 1305, 1324, 1332, 1349, 1361, 1369, 1381, 1394, 1401, 1410, 1413, 1422, 1431, 1444, 1491, 1500, 1509, 1513, 1517, 1528, 1530, 1614, 1657, 1665, 1680, 1760, 2978, 2986, 3017, 3020, 3030, 3034, 3073, 3102, 3110, 3118, 3132, 3174, 3248, 3300, 3320, 3462, 3489, 3515, 3562, 3580
Zero-point energy: 890.0 kJ/mol
Entropy at 298.15 K (vibrations below 60 cm^-1 counted as 60): 590.8 J/(mol K)
Rotational constants (GHz): 0.478, 0.231, 0.206